**Computed conformers of CS[C@H]1C[C@H]1B(O)O (isolated molecules, atoms numbered as in the SMILES, hydrogens last, ±0.004 eV)**

conformer,shape,energy above the lowest (eV)
1,C1-S2-C3-C4 -148°; C4-C5-B6-O7 -128°; C5-B6-O7-H16 179°; C5-B6-O8-H17 8°,0.000
2,C1-S2-C3-C4 68°; C4-C5-B6-O7 -128°; C5-B6-O7-H16 178°; C5-B6-O8-H17 10°,0.045
3,C1-S2-C3-C4 75°; C4-C5-B6-O7 -35°; C5-B6-O7-H16 1°; C5-B6-O8-H17 -6°,0.286
4,C1-S2-C3-C4 69°; C4-C5-B6-O7 174°; C5-B6-O7-H16 178°; C5-B6-O8-H17 175°,0.319